Proton affinity by substituent, computed (isolated molecules, 298.15 K, ±0.5 kcal/mol)

{"substituent": "acetyl", "molecule": "CC(=O)C(=O)CCC=O", "product": "CC(=O)C(=[OH+])CCC=O", "proton_affinity_kcal_per_mol": 201.5}
{"substituent": "methoxy", "molecule": "COC(=O)CCC=O", "product": "COC(=[OH+])CCC=O", "proton_affinity_kcal_per_mol": 208.5}
{"substituent": "dimethylphosphino", "molecule": "CP(C)C(=O)CCC=O", "product": "CP(C)C(=[OH+])CCC=O", "proton_affinity_kcal_per_mol": 212.7}
{"substituent": "4-methoxyphenyl", "molecule": "COc1ccc(C(=O)CCC=O)cc1", "product": "COc1ccc(C(=[OH+])CCC=O)cc1", "proton_affinity_kcal_per_mol": 220.9}
{"substituent": "acetamido", "molecule": "CC(=O)NC(=O)CCC=O", "product": "CC(=O)NC(=[OH+])CCC=O", "proton_affinity_kcal_per_mol": 215.0}
{"substituent": "methylsulfonyl", "molecule": "CS(=O)(=O)C(=O)CCC=O", "product": "CS(=O)(=O)C(=[OH+])CCC=O", "proton_affinity_kcal_per_mol": 193.6}
{"substituent": "fluoromethyl", "molecule": "O=CCCC(=O)CF", "product": "O=CCCC(=[OH+])CF", "proton_affinity_kcal_per_mol": 201.6}
{"substituent": "acetoxy", "molecule": "CC(=O)OC(=O)CCC=O", "product": "CC(=O)OC(=[OH+])CCC=O", "proton_affinity_kcal_per_mol": 204.8}
{"substituent": "4-pyridyl", "molecule": "O=CCCC(=O)c1ccncc1", "product": "O=CCCC(=[OH+])c1ccncc1", "proton_affinity_kcal_per_mol": 205.8}
{"substituent": "dihydroxyboryl", "molecule": "O=CCCC(=O)B(O)O", "product": "O=CCCC(=[OH+])B(O)O", "proton_affinity_kcal_per_mol": 209.8}
{"substituent": "benzyl", "molecule": "O=CCCC(=O)Cc1ccccc1", "product": "O=CCCC(=[OH+])Cc1ccccc1", "proton_affinity_kcal_per_mol": 210.9}
{"substituent": "silyl", "molecule": "O=CCCC(=O)[SiH3]", "product": "O=CCCC(=[OH+])[SiH3]", "proton_affinity_kcal_per_mol": 204.8}